**Calculated conformers (gas phase, atoms numbered as in the SMILES, hydrogens last, machine-learned potential, ±0.004 eV)**

**C[C@@H](/C=N\O)[C@](C)(F)c1ccnnn1**

| conformer | shape | ΔE (eV) |
| --- | --- | --- |
| 1 | C1-C2-C3-N4 -139°; C3-N4-O5-H20 178°; C1-C2-C6-C7 51°; C2-C6-C9-C10 102° | 0.000 |
| 2 | C1-C2-C3-N4 -132°; C3-N4-O5-H20 178°; C1-C2-C6-C7 -176°; C2-C6-C9-C10 115° | 0.019 |

**CC[C@@](N)(C#N)CC=O**

| conformer | shape | ΔE (eV) |
| --- | --- | --- |
| 1 | C1-C2-C3-N4 -61°; C2-C3-N4-H15 58°; C2-C3-C7-C8 180°; C3-C7-C8-O9 -6°; hydrogen bond N4-H···O9 2.20 Å | 0.000 |
| 2 | C1-C2-C3-N4 179°; C2-C3-N4-H15 172°; C2-C3-C7-C8 177°; C3-C7-C8-O9 -3°; hydrogen bond N4-H···O9 2.21 Å | 0.009 |
| 3 | C1-C2-C3-N4 176°; C2-C3-N4-H15 171°; C2-C3-C7-C8 54°; C3-C7-C8-O9 -120° | 0.070 |
| 4 | C1-C2-C3-N4 -62°; C2-C3-N4-H15 58°; C2-C3-C7-C8 59°; C3-C7-C8-O9 -121° | 0.088 |
| 5 | C1-C2-C3-N4 -60°; C2-C3-N4-H15 -177°; C2-C3-C7-C8 73°; C3-C7-C8-O9 132° | 0.103 |

**Oc1cccc(Cc2cccc3nccnc23)c1**

| conformer | shape | ΔE (eV) |
| --- | --- | --- |
| 1 | H19-O1-C2-C3 -180°; C5-C6-C7-C8 -104°; C6-C7-C8-C9 84° | 0.000 |
| 2 | H19-O1-C2-C3 180°; C5-C6-C7-C8 78°; C6-C7-C8-C9 -97° | 0.002 |
| 3 | H19-O1-C2-C3 -1°; C5-C6-C7-C8 -85°; C6-C7-C8-C9 -8° | 0.006 |
| 4 | H19-O1-C2-C3 180°; C5-C6-C7-C8 64°; C6-C7-C8-C9 -102° | 0.006 |
| 5 | H19-O1-C2-C3 0°; C5-C6-C7-C8 76°; C6-C7-C8-C9 83° | 0.013 |

**COC(=O)CC(=O)NCc1cccs1**

| conformer | shape | ΔE (eV) |
| --- | --- | --- |
| 1 | C1-O2-C3-O4 -1°; O2-C3-C5-C6 149°; C3-C5-C6-O7 -154°; C5-C6-N8-C9 -177°; C6-N8-C9-C10 81°; hydrogen bond N8-H···O4 1.96 Å | 0.000 |
| 2 | C1-O2-C3-O4 1°; O2-C3-C5-C6 -139°; C3-C5-C6-O7 150°; C5-C6-N8-C9 -179°; C6-N8-C9-C10 148°; hydrogen bond N8-H···O4 2.00 Å | 0.025 |
| 3 | C1-O2-C3-O4 -1°; O2-C3-C5-C6 155°; C3-C5-C6-O7 -161°; C5-C6-N8-C9 177°; C6-N8-C9-C10 -150°; hydrogen bond N8-H···O4 1.96 Å | 0.051 |
| 4 | C1-O2-C3-O4 5°; O2-C3-C5-C6 69°; C3-C5-C6-O7 103°; C5-C6-N8-C9 160°; C6-N8-C9-C10 -78° | 0.084 |
| 5 | C1-O2-C3-O4 1°; O2-C3-C5-C6 72°; C3-C5-C6-O7 142°; C5-C6-N8-C9 -178°; C6-N8-C9-C10 177° | 0.111 |

**NC[C@@H]1CC[C@H](C(F)F)CN(CCO)C1**

| conformer | shape | ΔE (eV) |
| --- | --- | --- |
| 1 | H16-N1-C2-C3 178°; N1-C2-C3-C4 50°; C5-C6-C7-F8 64°; C10-N11-C12-C13 -84°; N11-C12-C13-O14 -63°; hydrogen bond O14-H···N1 1.97 Å | 0.000 |
| 2 | H16-N1-C2-C3 -82°; N1-C2-C3-C4 -176°; C5-C6-C7-F8 -71°; C10-N11-C12-C13 80°; N11-C12-C13-O14 56°; hydrogen bond O14-H···N11 2.25 Å | 0.010 |
| 3 | H16-N1-C2-C3 -61°; N1-C2-C3-C4 -166°; C5-C6-C7-F8 179°; C10-N11-C12-C13 158°; N11-C12-C13-O14 -49°; hydrogen bond O14-H···N11 2.15 Å | 0.018 |
| 4 | H16-N1-C2-C3 -164°; N1-C2-C3-C4 -65°; C5-C6-C7-F8 52°; C10-N11-C12-C13 158°; N11-C12-C13-O14 -50°; hydrogen bond O14-H···N11 2.18 Å | 0.032 |
| 5 | H16-N1-C2-C3 174°; N1-C2-C3-C4 -165°; C5-C6-C7-F8 -55°; C10-N11-C12-C13 -159°; N11-C12-C13-O14 -80°; hydrogen bond N1-H···O14 2.14 Å | 0.104 |